Computed positions (Å), a relaxed molecule. Atoms in no particular order

atom x y z
C1 -1.262 -0.570 1.817
H2 -0.407 -1.783 -0.437
H3 0.810 1.798 -0.918
C4 1.666 0.018 -1.916
C5 -0.770 0.024 0.539
H6 -2.319 -0.336 1.988
C7 -0.366 -0.700 -0.505
C8 0.173 -0.150 -1.769
H9 0.612 1.801 -2.727
H10 -0.855 -0.522 3.993
C11 -0.524 -0.078 3.036
H12 2.267 -0.211 -1.050
H13 -1.197 -1.660 1.804
H14 2.115 -0.222 -2.869
H15 -0.735 1.106 0.490
H16 -0.335 -0.485 -2.665
O17 0.357 0.747 3.018
C18 0.772 1.223 -1.829

Bonds of each atom but hydrogen, with their lengths:
C1: C5 1.493, H6 1.096, C11 1.508, H13 1.092
C4: C8 1.510, H12 1.079, H14 1.080, C18 1.503
C5: C1 1.493, C7 1.333, H15 1.084
C7: H2 1.086, C5 1.333, C8 1.480
C8: C4 1.510, C7 1.480, H16 1.083, C18 1.499
C11: C1 1.508, H10 1.106, O17 1.207
O17: C11 1.207
C18: H3 1.078, C4 1.503, C8 1.499, H9 1.080

Double bonds: C5=C7, C11=O17

SMILES: O=CC/C=C/C1CC1

Atoms in the order of the SMILES: O17, C11, C1, C5, C7, C8, C4, C18